Bond lengths and angles (computed, gas phase, atoms numbered as in the SMILES, hydrogens last):

O=C[C@@H](Cl)/C=C/CCl

{"bond": "O1=C2", "length_angstrom": 1.202}
{"bond": "C2-C3", "length_angstrom": 1.520}
{"bond": "C3-Cl4", "length_angstrom": 1.799}
{"bond": "C3-C5", "length_angstrom": 1.484}
{"bond": "C5=C6", "length_angstrom": 1.331}
{"bond": "C6-C7", "length_angstrom": 1.486}
{"bond": "C7-Cl8", "length_angstrom": 1.793}
{"bond": "C2-H9", "length_angstrom": 1.102}
{"bond": "C3-H10", "length_angstrom": 1.090}
{"bond": "C5-H11", "length_angstrom": 1.083}
{"bond": "C6-H12", "length_angstrom": 1.084}
{"bond": "C7-H13", "length_angstrom": 1.085}
{"bond": "C7-H14", "length_angstrom": 1.086}

{"angle": "O1-C2-C3", "value_degrees": 123.0}
{"angle": "C2-C3-Cl4", "value_degrees": 105.6}
{"angle": "C2-C3-C5", "value_degrees": 113.5}
{"angle": "Cl4-C3-C5", "value_degrees": 111.1}
{"angle": "C3-C5-C6", "value_degrees": 122.4}
{"angle": "C5-C6-C7", "value_degrees": 123.0}
{"angle": "C6-C7-Cl8", "value_degrees": 110.2}

COC[N@@]1C[C@@H]1C(C)(C)C

{"bond": "C1-O2", "length_angstrom": 1.416}
{"bond": "O2-C3", "length_angstrom": 1.395}
{"bond": "C3-N4", "length_angstrom": 1.450}
{"bond": "N4-C5", "length_angstrom": 1.464}
{"bond": "C5-C6", "length_angstrom": 1.483}
{"bond": "C6-C7", "length_angstrom": 1.515}
{"bond": "C7-C8", "length_angstrom": 1.525}
{"bond": "C7-C9", "length_angstrom": 1.527}
{"bond": "C7-C10", "length_angstrom": 1.528}
{"bond": "C6-N4", "length_angstrom": 1.456}
{"bond": "C1-H11", "length_angstrom": 1.086}
{"bond": "C1-H12", "length_angstrom": 1.094}
{"bond": "C1-H13", "length_angstrom": 1.090}
{"bond": "C3-H14", "length_angstrom": 1.096}
{"bond": "C3-H15", "length_angstrom": 1.096}
{"bond": "C5-H16", "length_angstrom": 1.084}
{"bond": "C5-H17", "length_angstrom": 1.080}
{"bond": "C6-H18", "length_angstrom": 1.089}
{"bond": "C8-H19", "length_angstrom": 1.090}
{"bond": "C8-H20", "length_angstrom": 1.089}
{"bond": "C8-H21", "length_angstrom": 1.090}
{"bond": "C9-H22", "length_angstrom": 1.091}
{"bond": "C9-H23", "length_angstrom": 1.091}
{"bond": "C9-H24", "length_angstrom": 1.091}
{"bond": "C10-H25", "length_angstrom": 1.090}
{"bond": "C10-H26", "length_angstrom": 1.091}
{"bond": "C10-H27", "length_angstrom": 1.091}

{"angle": "C1-O2-C3", "value_degrees": 112.5}
{"angle": "O2-C3-N4", "value_degrees": 111.3}
{"angle": "C3-N4-C5", "value_degrees": 114.0}
{"angle": "C3-N4-C6", "value_degrees": 114.5}
{"angle": "C5-N4-C6", "value_degrees": 61.1}
{"angle": "N4-C5-C6", "value_degrees": 59.2}
{"angle": "C5-C6-C7", "value_degrees": 125.0}
{"angle": "C5-C6-N4", "value_degrees": 59.7}
{"angle": "C7-C6-N4", "value_degrees": 118.5}
{"angle": "C6-C7-C8", "value_degrees": 111.8}
{"angle": "C6-C7-C9", "value_degrees": 108.3}
{"angle": "C6-C7-C10", "value_degrees": 107.6}
{"angle": "C8-C7-C9", "value_degrees": 109.7}
{"angle": "C8-C7-C10", "value_degrees": 109.4}

CCOCN1CC[C@@H]2O[C@@H](C#Cc3ccc(F)nn3)CCO[C@H]2C1

{"bond": "C1-C2", "length_angstrom": 1.514}
{"bond": "C2-O3", "length_angstrom": 1.425}
{"bond": "O3-C4", "length_angstrom": 1.396}
{"bond": "C4-N5", "length_angstrom": 1.449}
{"bond": "N5-C6", "length_angstrom": 1.456}
{"bond": "C6-C7", "length_angstrom": 1.521}
{"bond": "C7-C8", "length_angstrom": 1.521}
{"bond": "C8-O9", "length_angstrom": 1.425}
{"bond": "O9-C10", "length_angstrom": 1.418}
{"bond": "C10-C11", "length_angstrom": 1.464}
{"bond": "C11#C12", "length_angstrom": 1.207}
{"bond": "C12-C13", "length_angstrom": 1.430}
{"bond": "C13:C14", "length_angstrom": 1.407}
{"bond": "C14:C15", "length_angstrom": 1.370}
{"bond": "C15:C16", "length_angstrom": 1.393}
{"bond": "C16-F17", "length_angstrom": 1.328}
{"bond": "C16:N18", "length_angstrom": 1.307}
{"bond": "N18:N19", "length_angstrom": 1.336}
{"bond": "C10-C20", "length_angstrom": 1.532}
{"bond": "C20-C21", "length_angstrom": 1.518}
{"bond": "C21-O22", "length_angstrom": 1.416}
{"bond": "O22-C23", "length_angstrom": 1.412}
{"bond": "C23-C24", "length_angstrom": 1.519}
{"bond": "C24-N5", "length_angstrom": 1.456}
{"bond": "C23-C8", "length_angstrom": 1.520}
{"bond": "N19:C13", "length_angstrom": 1.335}
{"bond": "C1-H25", "length_angstrom": 1.090}
{"bond": "C1-H26", "length_angstrom": 1.089}
{"bond": "C1-H27", "length_angstrom": 1.088}
{"bond": "C2-H28", "length_angstrom": 1.093}
{"bond": "C2-H29", "length_angstrom": 1.090}
{"bond": "C4-H30", "length_angstrom": 1.096}
{"bond": "C4-H31", "length_angstrom": 1.098}
{"bond": "C6-H32", "length_angstrom": 1.104}
{"bond": "C6-H33", "length_angstrom": 1.090}
{"bond": "C7-H34", "length_angstrom": 1.093}
{"bond": "C7-H35", "length_angstrom": 1.090}
{"bond": "C8-H36", "length_angstrom": 1.094}
{"bond": "C10-H37", "length_angstrom": 1.096}
{"bond": "C14-H38", "length_angstrom": 1.079}
{"bond": "C15-H39", "length_angstrom": 1.079}
{"bond": "C20-H40", "length_angstrom": 1.092}
{"bond": "C20-H41", "length_angstrom": 1.090}
{"bond": "C21-H42", "length_angstrom": 1.097}
{"bond": "C21-H43", "length_angstrom": 1.088}
{"bond": "C23-H44", "length_angstrom": 1.097}
{"bond": "C24-H45", "length_angstrom": 1.088}
{"bond": "C24-H46", "length_angstrom": 1.102}

{"angle": "C1-C2-O3", "value_degrees": 112.2}
{"angle": "C2-O3-C4", "value_degrees": 114.3}
{"angle": "O3-C4-N5", "value_degrees": 112.6}
{"angle": "C4-N5-C6", "value_degrees": 111.4}
{"angle": "C4-N5-C24", "value_degrees": 111.1}
{"angle": "C6-N5-C24", "value_degrees": 111.0}
{"angle": "N5-C6-C7", "value_degrees": 110.1}
{"angle": "C6-C7-C8", "value_degrees": 110.4}
{"angle": "C7-C8-O9", "value_degrees": 110.8}
{"angle": "C7-C8-C23", "value_degrees": 109.2}
{"angle": "O9-C8-C23", "value_degrees": 116.0}
{"angle": "C8-O9-C10", "value_degrees": 117.8}
{"angle": "O9-C10-C11", "value_degrees": 106.6}
{"angle": "O9-C10-C20", "value_degrees": 111.5}